## Reaction energies (computed, isolated molecules, 298.15 K, ±0.6 kcal/mol)

| reaction | ΔH (kcal/mol) |
| --- | --- |
| CSCCCCC1CC1 + ClCl (chlorine) ⇌ CSCCCCC1CC1Cl + Cl (hydrogen chloride) | -28.8 |
| CSCCCCC1CC1 + C (methane) ⇌ CCC1CC1 (ethylcyclopropane) + CCCSC | 2.8 |
| CSCCCCC1CC1 + OO (hydrogen peroxide) ⇌ CS(=O)CCCCC1CC1 + O (water) | -52.7 |
| CSCCCCC1CC1 + C (methane) ⇌ CC1CC1 (methylcyclopropane) + CCCCSC | 3.0 |
| CSCCCCC1CC1 + [H][H] (hydrogen) ⇌ CCCCCCCSC | -35.4 |
| CSCCCCC1CC1 + [H][H] (hydrogen) ⇌ CSCCCCC(C)C | -37.3 |
| CSCCCCC1CC1 + ClCl (chlorine) ⇌ CSCC(Cl)CCC1CC1 + Cl (hydrogen chloride) | -31.7 |
| O=[N+]([O-])c1snnc1F + 3 [H][H] (hydrogen) ⇌ Nc1snnc1F + 2 O (water) | -120.3 |